## Geometry (calculated, gas phase, Å, at the energy minimum)

### O=[N+]([O-])C1(NO)CCCCC1, C6H12N2O3

Rotational constants (GHz): 1.699, 0.899, 0.834

23
C6H12N2O3
N 1.579 0.653 0.354
C -0.848 0.968 0.147
H -2.149 -1.478 0.099
H -2.150 0.367 1.741
C 0.366 -0.933 -0.982
H 1.716 2.038 1.641
O -0.230 1.970 -2.287
O 1.828 1.300 -2.248
C -1.328 -1.407 0.819
H 2.405 0.435 -0.195
H -0.378 -0.979 -1.781
H -1.576 -2.065 1.652
H -1.635 0.949 -0.604
C -1.210 0.035 1.300
H -0.447 0.096 2.079
O 1.750 2.036 0.682
H -0.743 1.998 0.481
H 0.764 -1.893 0.899
H -0.144 -2.877 -0.238
H 1.326 -1.220 -1.413
C -0.035 -1.867 0.157
C 0.443 0.517 -0.510
N 0.696 1.355 -1.792

### CC(=O)[C@H]1CCCC[C@H]2CCCCC[C@H]2C1, C15H26O

Rotational constants (GHz): 0.743, 0.365, 0.285

42
C15H26O
H -1.233 3.144 -1.921
H 0.656 -2.987 0.401
H -0.005 0.069 2.578
C 1.214 -2.683 1.291
H 2.801 2.614 -0.674
H -2.218 0.681 -0.010
H 2.078 -0.877 2.052
H -2.574 -1.160 -1.485
C 0.746 2.977 -1.085
H -0.908 1.751 0.380
C -0.381 2.466 -1.982
C -0.397 -0.333 0.474
H 1.275 -0.610 -0.833
H -0.771 -1.246 -0.002
H 0.347 3.301 -0.120
H 0.907 -2.367 3.377
H -1.440 -1.873 3.415
H -0.053 2.492 -3.023
H 1.994 -3.433 1.430
C 1.881 -1.323 1.072
C -2.444 -0.787 -2.501
H 1.340 1.605 1.221
H 2.106 1.418 -1.732
H 1.142 3.881 -1.551
C -0.957 -1.874 2.436
C 0.313 -2.713 2.525
H -3.359 -0.930 -3.068
H 0.033 -3.745 2.746
C 1.123 -0.303 0.207
H -0.069 0.349 -1.959
C -1.146 0.837 -0.165
O -2.723 1.497 -3.098
H 2.825 0.863 0.701
C 1.800 1.068 0.384
C -2.072 0.677 -2.487
C -0.759 -0.434 1.965
H 2.861 -1.464 0.612
C -0.851 1.053 -1.666
H -1.693 0.107 2.134
H -1.636 -1.363 -2.953
C 1.907 2.009 -0.832
H -1.659 -2.357 1.748

### C[Si](C)(C)c1n[nH]nc1OC(=O)c1nnc(SCC#N)o1, C10H12N6O3SSi

Rotational constants (GHz): 0.669, 0.102, 0.095

33
C10H12N6O3SSi
H 1.271 -4.544 2.072
C -1.537 -3.068 1.295
O -1.144 2.601 -0.135
N 0.909 2.427 -0.944
N -0.741 8.539 1.603
C 0.127 -2.616 -1.198
C -0.469 3.758 0.015
N 0.059 -1.846 -3.320
C -0.597 0.430 -1.060
H -2.162 -2.214 1.035
N -0.063 -3.160 -3.227
H -1.984 -3.961 0.855
N -0.030 -3.676 -2.012
C 0.081 6.249 0.652
S -1.306 5.076 0.756
C 0.951 -1.282 1.404
H 0.388 6.353 -0.386
C 1.258 -4.313 1.006
H 2.285 -4.145 0.683
O -1.640 -0.055 -0.733
H 1.853 -0.974 0.875
C -0.372 7.529 1.182
N 0.745 3.718 -0.440
O 0.392 -0.179 -1.735
H -0.161 -3.733 -4.045
H 0.248 -0.449 1.402
Si 0.196 -2.823 0.666
H 0.919 5.873 1.232
H 1.224 -1.469 2.444
H 0.876 -5.183 0.473
C -0.211 1.823 -0.745
C 0.178 -1.500 -2.050
H -1.546 -3.185 2.380

### CNc1nnsc1S(=O)(=O)N[C@]12CC[C@H](C(C)(C)CC(C)=O)[C@H]1C2, C15H24N4O3S2

Rotational constants (GHz): 0.389, 0.125, 0.115

48
C15H24N4O3S2
H -1.447 0.220 -4.666
N 0.361 -4.075 3.636
H -2.887 -0.511 -3.896
H 0.722 3.078 -0.333
H -0.991 2.570 -1.738
H 0.835 0.667 -4.502
C 1.563 -2.200 5.298
H 1.844 -0.095 1.320
H -2.240 -0.502 0.241
C 1.025 0.344 -3.477
C -0.757 1.921 -2.582
N 0.688 -1.812 4.206
H 2.055 -1.306 5.669
C 1.036 -0.640 0.852
H 1.365 3.554 -2.288
H 2.076 0.063 -3.408
C -1.128 -2.579 2.723
H -0.859 2.513 -3.495
H 2.634 2.448 -2.818
C 0.586 -0.244 -0.532
H -2.886 1.189 -4.410
H 0.995 -1.691 1.092
H 1.773 2.150 0.701
O -3.349 -1.373 2.266
N -1.472 -0.704 0.870
C 0.899 2.076 0.055
H 0.204 -0.931 4.285
C -0.027 -2.761 3.549
H 2.263 0.918 -1.166
S -1.955 -1.095 2.364
H 2.317 -2.895 4.940
O -1.448 -0.152 3.318
C -0.278 0.059 0.662
C 0.724 1.472 -2.489
H 1.021 -2.677 6.117
C -1.801 0.826 -2.629
H -0.258 1.840 1.910
S -1.582 -4.095 2.116
C -2.281 0.385 -3.986
C 1.180 1.045 -1.071
H 0.300 -1.044 -1.196
N -0.364 -4.880 2.931
C -0.302 1.558 0.860
H -1.243 1.930 0.451
C 1.572 2.680 -2.905
H 1.368 2.948 -3.942
O -2.283 0.356 -1.618
H 0.430 -0.550 -3.289

### CNc1nnsc1S(=O)(=O)N[C@]12CC[C@@H](C(C)(C)CC(C)=O)[C@H]1C2, C15H24N4O3S2

Rotational constants (GHz): 0.350, 0.153, 0.146

48
C15H24N4O3S2
C -1.582 -1.371 -3.235
H -0.209 0.165 6.072
N -1.053 2.124 1.060
C 2.155 -0.604 -2.501
C 2.987 0.547 -3.006
C 1.140 1.164 2.333
O 2.554 -1.325 -1.611
C 0.864 0.835 3.652
H -2.417 -1.897 -2.773
C 0.806 -0.778 -3.175
H -0.602 1.849 6.442
S 2.141 -0.039 1.690
H 0.202 -3.441 -3.234
H -1.264 -2.393 0.336
H -1.864 -0.327 -3.369
H 0.912 -3.141 -1.643
C -1.393 0.953 0.296
C 0.098 1.197 5.927
H 0.509 -1.035 -0.505
H -2.915 0.498 -1.270
O 1.244 2.637 0.273
C -0.445 -0.869 -1.010
H -2.478 -1.557 -0.615
H -0.007 2.506 4.279
H 0.092 1.300 -1.333
N 1.457 -0.332 4.046
H 1.093 1.321 6.358
O 0.340 3.583 2.398
H -1.700 2.383 1.792
H -0.945 -0.509 1.795
H -2.674 -0.364 1.477
H 0.457 0.214 -3.475
C -2.097 1.156 -1.017
H 2.590 1.469 -2.577
N 0.062 1.526 4.510
H 1.005 -1.311 -4.113
H -2.210 2.183 -1.330
H 2.924 0.635 -4.090
S 0.476 2.507 1.465
C -1.537 -1.427 -0.082
C -0.306 -1.509 -2.403
C -1.688 -0.355 1.010
C -0.682 0.631 -0.989
C 0.024 -2.994 -2.254
N 2.154 -0.898 3.110
H -0.811 -3.526 -1.797
H -1.427 -1.808 -4.223
H 4.019 0.426 -2.690

### CC(=O)NC[P@](C)Sc1ccnc(/N=N/c2ccccc2)c1, C15H17N4OPS

Rotational constants (GHz): 0.645, 0.093, 0.086

39
C15H17N4OPS
C -2.889 3.063 -5.776
H -0.352 1.536 -0.092
C -1.532 1.943 -3.634
H -2.550 -1.648 1.941
H -3.414 3.498 -6.615
H 3.139 -1.781 -0.855
N -0.919 1.407 -2.467
H -4.371 3.649 -4.338
C 3.127 -2.143 5.557
C -2.749 2.584 -3.425
O 2.922 -2.485 3.201
H 2.626 -1.144 1.488
C 0.132 -2.181 3.238
C 0.424 0.795 -0.209
S 0.661 0.801 2.523
H -0.043 1.346 -5.054
H -1.209 -1.251 0.844
H 0.740 -2.338 2.348
H -3.142 2.633 -2.419
H 2.504 -2.263 6.441
P -0.794 -0.576 3.180
C -1.670 2.414 -5.981
H 3.567 -1.147 5.568
C 0.792 0.357 -1.480
N 1.750 -0.536 -1.713
N 0.188 0.864 -2.672
C 1.086 0.253 0.886
H -2.320 0.018 1.399
C 2.361 -2.305 4.270
H 0.624 -2.000 5.285
N 1.008 -2.226 4.385
C 2.087 -0.693 0.666
C -0.986 1.852 -4.916
C 2.369 -1.050 -0.648
C -3.428 3.148 -4.499
C -1.803 -0.896 1.686
H 3.934 -2.869 5.576
H -1.257 2.349 -6.978
H -0.614 -2.979 3.288